Conformers (computed, gas phase, atoms numbered as in the SMILES, hydrogens last, ±0.1 kcal/mol):

**CC(=O)Nc1cnnc2nnc(C(F)(F)C=O)c(S(C)(=O)=O)c12**

conformer  shape                                                                                                                                   energy above the lowest (kcal/mol)
1          C1-C2-N4-C5 175°; C2-N4-C5-C6 -14°; N11-C12-C13-F14 -23°; C12-C13-C16-O17 -31°; C12-C18-S19-C20 125°; hydrogen bond N4-H···O21 1.85 Å   0.00
2          C1-C2-N4-C5 175°; C2-N4-C5-C6 -32°; N11-C12-C13-F14 139°; C12-C13-C16-O17 36°; C12-C18-S19-C20 100°; hydrogen bond N4-H···O22 1.78 Å    0.97
3          C1-C2-N4-C5 -178°; C2-N4-C5-C6 32°; N11-C12-C13-F14 -148°; C12-C13-C16-O17 -85°; C12-C18-S19-C20 -97°; hydrogen bond N4-H···O22 1.76 Å  1.85
4          C1-C2-N4-C5 175°; C2-N4-C5-C6 -15°; N11-C12-C13-F14 93°; C12-C13-C16-O17 -88°; C12-C18-S19-C20 127°; hydrogen bond N4-H···O22 1.85 Å    2.17

**CC(=O)Nc1cnncc1Cl**

conformer  shape                                energy above the lowest (kcal/mol)
1          C1-C2-N4-C5 178°; C2-N4-C5-C6 1°     0.00
2          C1-C2-N4-C5 0°; C2-N4-C5-C6 0°       4.19
3          C1-C2-N4-C5 -173°; C2-N4-C5-C6 121°  4.93

17
CC(=O)Nc1cnncc1Cl conformer 1, 0.00 kcal/mol
C 1.5401 -2.6433 0.0443
C 0.8789 -1.4396 0.6643
O 0.7954 -1.2787 1.8605
N 0.3510 -0.5554 -0.2579
C -0.3473 0.6141 -0.0070
C -0.6350 1.1282 1.2710
N -1.3047 2.2564 1.4741
N -1.7490 2.9761 0.4460
C -1.5125 2.5463 -0.7873
C -0.8193 1.3764 -1.0640
Cl -0.5568 0.8908 -2.6990
H 1.9241 -2.4477 -0.9545
H 2.3474 -2.9633 0.6945
H 0.8088 -3.4485 -0.0141
H 0.4781 -0.7767 -1.2316
H -0.3077 0.6035 2.1518
H -1.8915 3.1614 -1.5911

17
CC(=O)Nc1cnncc1Cl conformer 2, 4.19 kcal/mol
C 0.7844 -0.3943 -2.3948
C 1.6658 0.1095 -1.2900
O 2.8349 0.3711 -1.4651
N 1.1495 0.2919 -0.0104
C -0.0931 0.1152 0.5646
C -1.2640 -0.3359 -0.0712
N -2.4372 -0.4844 0.5312
N -2.5747 -0.2039 1.8230
C -1.5117 0.2272 2.4926
C -0.2626 0.4025 1.9159
Cl 1.0499 0.9682 2.8776
H 1.3955 -0.4572 -3.2879
H -0.0469 0.2859 -2.5723
H 0.3844 -1.3788 -2.1584
H 1.8631 0.6309 0.6201
H -1.2751 -0.5930 -1.1153
H -1.6620 0.4451 3.5404

17
CC(=O)Nc1cnncc1Cl conformer 3, 4.93 kcal/mol
C 2.4648 1.4140 1.0513
C 1.0708 0.8512 0.9563
O 0.2269 1.0172 1.8046
N 0.8203 0.1290 -0.1998
C -0.4549 -0.3526 -0.5215
C -1.0836 0.0410 -1.7083
N -2.2722 -0.3810 -2.1104
N -2.9558 -1.2257 -1.3358
C -2.4170 -1.6431 -0.1990
C -1.1550 -1.2540 0.2563
Cl -0.5172 -1.9479 1.6819
H 2.8208 1.2775 2.0679
H 2.4218 2.4834 0.8511
H 3.1584 0.9479 0.3555
H 1.4683 0.2403 -0.9602
H -0.5882 0.7412 -2.3696
H -3.0083 -2.3385 0.3797

**CC(=O)Nc1cnncc1/N=C\c1c[nH]nc1O**

conformer  shape                                                                                             energy above the lowest (kcal/mol)
1          C1-C2-N4-C5 176°; C2-N4-C5-C6 -6°; C9-C10-N11-C12 77°; N11-C12-C13-C14 3°; N16-C17-O18-H28 0°     0.00
2          C1-C2-N4-C5 -179°; C2-N4-C5-C6 -7°; C9-C10-N11-C12 74°; N11-C12-C13-C14 6°; N16-C17-O18-H28 0°    0.04
3          C1-C2-N4-C5 180°; C2-N4-C5-C6 -7°; C9-C10-N11-C12 77°; N11-C12-C13-C14 3°; N16-C17-O18-H28 0°     0.04
4          C1-C2-N4-C5 176°; C2-N4-C5-C6 -4°; C9-C10-N11-C12 56°; N11-C12-C13-C14 -152°; N16-C17-O18-H28 4°  2.80

**CC(=O)Nc1cnnnc1CN**

conformer  shape                                                                                                            energy above the lowest (kcal/mol)
1          C1-C2-N4-C5 -174°; C2-N4-C5-C6 8°; N9-C10-C11-N12 131°; C10-C11-N12-H20 176°; hydrogen bond N4-H···N12 2.00 Å    0.00
2          C1-C2-N4-C5 5°; C2-N4-C5-C6 32°; N9-C10-C11-N12 126°; C10-C11-N12-H20 172°; hydrogen bond N4-H···N12 2.08 Å      4.05
3          C1-C2-N4-C5 -178°; C2-N4-C5-C6 -1°; N9-C10-C11-N12 0°; C10-C11-N12-H20 57°                                       4.71
4          C1-C2-N4-C5 176°; C2-N4-C5-C6 -1°; N9-C10-C11-N12 98°; C10-C11-N12-H20 -64°                                      5.64
5          C1-C2-N4-C5 -174°; C2-N4-C5-C6 123°; N9-C10-C11-N12 -70°; C10-C11-N12-H20 -62°; hydrogen bond N12-H···O3 2.25 Å  5.68

**CC(=O)Nc1cnnnc1[P@@](C)CNc1cccnn1**

conformer  shape                                                                                                                                 energy above the lowest (kcal/mol)
1          C1-C2-N4-C5 -163°; C2-N4-C5-C6 -19°; N9-C10-P11-C12 -39°; C10-P11-C13-N14 1°; P11-C13-N14-C15 62°                                     0.00
2          C1-C2-N4-C5 -174°; C2-N4-C5-C6 -6°; N9-C10-P11-C12 -24°; C10-P11-C13-N14 72°; P11-C13-N14-C15 64°                                     4.57
3          C1-C2-N4-C5 -175°; C2-N4-C5-C6 4°; N9-C10-P11-C12 -78°; C10-P11-C13-N14 -60°; P11-C13-N14-C15 -144°; hydrogen bond N14-H···N9 2.13 Å  4.70
4          C1-C2-N4-C5 -178°; C2-N4-C5-C6 -2°; N9-C10-P11-C12 -50°; C10-P11-C13-N14 -178°; P11-C13-N14-C15 173°                                  8.17
5          C1-C2-N4-C5 -178°; C2-N4-C5-C6 1°; N9-C10-P11-C12 -45°; C10-P11-C13-N14 177°; P11-C13-N14-C15 170°                                    9.06

**CC(=O)Nc1cnon1**

conformer  shape                                energy above the lowest (kcal/mol)
1          C1-C2-N4-C5 -180°; C2-N4-C5-C6 0°    0.00
2          C1-C2-N4-C5 1°; C2-N4-C5-C6 179°     3.70
3          C1-C2-N4-C5 0°; C2-N4-C5-C6 -1°      4.64
4          C1-C2-N4-C5 176°; C2-N4-C5-C6 -180°  7.04

14
CC(=O)Nc1cnon1 conformer 1, 0.00 kcal/mol
C -2.1330 1.2309 -0.4277
C -0.9844 0.2633 -0.5251
O -0.9114 -0.5881 -1.3844
N -0.0142 0.4149 0.4387
C 1.1212 -0.3672 0.5270
C 1.5603 -1.4528 -0.2816
N 2.6955 -1.8742 0.1949
O 2.9763 -1.0872 1.2723
N 1.9932 -0.1528 1.4721
H -2.0447 1.9236 0.4053
H -2.1886 1.7904 -1.3582
H -3.0531 0.6604 -0.3269
H -0.1116 1.1337 1.1339
H 1.0944 -1.8949 -1.1404

14
CC(=O)Nc1cnon1 conformer 2, 3.70 kcal/mol
C 0.7607 0.9809 1.6843
C -0.6717 0.6732 1.3762
O -1.5983 0.9618 2.0987
N -0.9547 0.0116 0.1822
C -0.1173 -0.4421 -0.8102
C -0.5410 -1.1277 -1.9867
N 0.5032 -1.4090 -2.7037
O 1.5719 -0.9232 -2.0180
N 1.1817 -0.3215 -0.8385
H 1.3447 0.0641 1.7334
H 1.2008 1.5894 0.8973
H 0.7901 1.5031 2.6336
H -1.9392 -0.1556 0.0544
H -1.5309 -1.4051 -2.3033

14
CC(=O)Nc1cnon1 conformer 3, 4.64 kcal/mol
C 0.1469 0.2462 1.8384
C -0.7070 -0.8303 1.2301
O -1.3527 -1.6089 1.8946
N -0.7531 -0.9303 -0.1489
C -0.1275 -0.1976 -1.1347
C 0.7650 0.9131 -1.0946
N 1.0702 1.2410 -2.3167
O 0.4017 0.3772 -3.1214
N -0.3387 -0.5119 -2.3864
H 0.0489 0.1707 2.9151
H 1.1919 0.1160 1.5607
H -0.1806 1.2327 1.5140
H -1.3437 -1.6787 -0.4795
H 1.1786 1.4608 -0.2706

14
CC(=O)Nc1cnon1 conformer 4, 7.04 kcal/mol
C -0.5978 -2.2917 0.9346
C -0.4253 -0.7959 1.0214
O -0.7144 -0.1427 1.9903
N 0.0747 -0.2266 -0.1428
C 0.2672 1.1219 -0.3748
C 0.7788 1.6735 -1.5840
N 0.8264 2.9654 -1.4647
O 0.3608 3.2388 -0.2164
N 0.0116 2.0893 0.4636
H 0.1415 -2.7626 0.2895
H -0.5274 -2.7043 1.9352
H -1.5900 -2.5082 0.5401
H 0.2975 -0.8410 -0.9040
H 1.0966 1.1840 -2.4879